**Bonds broken and formed (calculated, gas phase, 298.15 K, bond dissociation enthalpies in kJ/mol, from a machine-learned potential, ±2 kJ/mol)**

C#Cc1cnc(SC)cn1 + chlorine (ClCl) → chloroacetylene (C#CCl) + CSc1cnc(Cl)cn1: ΔH -42.5 kJ/mol
  broken: C-C in C#Cc1cnc(SC)cn1 563.6, Cl-Cl in chlorine (ClCl) 242.0
  formed: C-Cl in chloroacetylene (C#CCl) 458.6, C-Cl in CSc1cnc(Cl)cn1 389.5

O=C(O)CNS(=O)(=O)CBr + hydrogen sulfide (S) → O=S(=O)(CBr)NCS + formic acid (O=CO): ΔH 39.2 kJ/mol
  broken: C-C in O=C(O)CNS(=O)(=O)CBr 363.5, S-H in hydrogen sulfide (S) 380.5
  formed: C-S in O=S(=O)(CBr)NCS 293.2, C-H in formic acid (O=CO) 411.6

C#Cc1ccc(CO)nc1 + chlorine (ClCl) → hydrogen chloride (Cl) + C#Cc1ccc(C(O)Cl)nc1: ΔH -139.0 kJ/mol
  broken: H-C in C#Cc1ccc(CO)nc1 327.4, Cl-Cl in chlorine (ClCl) 242.0
  formed: H-Cl in hydrogen chloride (Cl) 431.1, C-Cl in C#Cc1ccc(C(O)Cl)nc1 277.3

O=C(O)CNOc1ccccc1 + ammonia (N) → NNCC(=O)O + phenol (Oc1ccccc1): ΔH -46.8 kJ/mol
  broken: N-O in O=C(O)CNOc1ccccc1 147.9, N-H in ammonia (N) 448.6
  formed: N-N in NNCC(=O)O 276.7, O-H in phenol (Oc1ccccc1) 366.6

CCOC1CCCOC1 + hydrogen bromide (Br) → bromomethane (CBr) + COC1CCCOC1: ΔH 34.0 kJ/mol
  broken: C-C in CCOC1CCCOC1 362.0, Br-H in hydrogen bromide (Br) 364.7
  formed: C-Br in bromomethane (CBr) 293.5, C-H in COC1CCCOC1 399.2